# Reaction enthalpies from bond strengths, calculated (isolated molecules, 298.15 K, bond dissociation enthalpies in kJ/mol, ±2 kJ/mol)

C=CCc1cccc(CC(F)(F)F)c1 + Cl (hydrogen chloride) -> C=CCc1cccc(CC(F)(F)F)c1Cl + [H][H] (hydrogen); broken C-H in C=CCc1cccc(CC(F)(F)F)c1 473.4, Cl-H in Cl (hydrogen chloride) 431.1; formed C-Cl in C=CCc1cccc(CC(F)(F)F)c1Cl 405.0, H-H in [H][H] (hydrogen) 435.4; ΔH 904.5 - 840.4 = 64.1 kJ/mol

C=Cc1cccc(CCC)c1 + BrBr (bromine) -> Br (hydrogen bromide) + C=Cc1cccc(CCCBr)c1; broken H-C in C=Cc1cccc(CCC)c1 424.7, Br-Br in BrBr (bromine) 192.5; formed H-Br in Br (hydrogen bromide) 364.7, C-Br in C=Cc1cccc(CCCBr)c1 303.2; ΔH 617.2 - 667.9 = -50.7 kJ/mol